# Reaction enthalpies from bond strengths, computed (isolated molecules, 298.15 K, bond dissociation enthalpies in kJ/mol, ±2 kJ/mol)

C#CCOCOCC=C + ammonia (N) -> aminoacetylene (C#CN) + C=CCOCOC
Broken: C-C in C#CCOCOCC=C 503.1, N-H in ammonia (N) 448.6
Formed: C-N in aminoacetylene (C#CN) 505.5, C-H in C=CCOCOC 406.2
ΔH = 951.7 - 911.7 = 40.0 kJ/mol